Calculated conformers (gas phase, atoms numbered as in the SMILES, hydrogens last, ±0.004 eV)

**FC(F)(F)[C@@H]1CCCCO[C@H]1/C=N\c1cccnc1**

{"conformer": "1", "shape": "F1-C2-C5-C6 177°; O10-C11-C12-N13 -97°; C12-N13-C14-C15 -125°", "energy_above_the_lowest_ev": 0.000}
{"conformer": "2", "shape": "F1-C2-C5-C6 57°; O10-C11-C12-N13 -105°; C12-N13-C14-C15 -121°", "energy_above_the_lowest_ev": 0.001}
{"conformer": "3", "shape": "F1-C2-C5-C6 56°; O10-C11-C12-N13 -97°; C12-N13-C14-C15 59°", "energy_above_the_lowest_ev": 0.007}
{"conformer": "4", "shape": "F1-C2-C5-C6 63°; O10-C11-C12-N13 -106°; C12-N13-C14-C15 -119°", "energy_above_the_lowest_ev": 0.011}
{"conformer": "5", "shape": "F1-C2-C5-C6 56°; O10-C11-C12-N13 -70°; C12-N13-C14-C15 102°", "energy_above_the_lowest_ev": 0.042}

**O=C1OC[C@@H](c2ccco2)[C@H]1S**

{"conformer": "1", "shape": "C4-C5-C6-C7 22°; C5-C11-S12-H20 162°", "energy_above_the_lowest_ev": 0.000}
{"conformer": "2", "shape": "C4-C5-C6-C7 141°; C5-C11-S12-H20 157°", "energy_above_the_lowest_ev": 0.031}
{"conformer": "3", "shape": "C4-C5-C6-C7 2°; C5-C11-S12-H20 -57°", "energy_above_the_lowest_ev": 0.056}
{"conformer": "4", "shape": "C4-C5-C6-C7 -131°; C5-C11-S12-H20 150°", "energy_above_the_lowest_ev": 0.060}
{"conformer": "5", "shape": "C4-C5-C6-C7 -159°; C5-C11-S12-H20 -55°", "energy_above_the_lowest_ev": 0.091}